**Bonds broken and formed, computed (gas phase, 298.15 K, bond dissociation enthalpies in kJ/mol, from a machine-learned potential, ±2 kJ/mol)**

CC(O)[Si](C)(C)C + C -> CC(C)(O)[Si](C)(C)C + [H][H]; broken C-H in CC(O)[Si](C)(C)C 369.7, C-H in C 438.0; formed C-C in CC(C)(O)[Si](C)(C)C 335.2, H-H in [H][H] 435.4; ΔH 807.7 - 770.6 = 37.1 kJ/mol

NC=C(c1ccco1)C1CC1 + Br -> NBr + C=C(c1ccco1)C1CC1; broken N-C in NC=C(c1ccco1)C1CC1 440.5, Br-H in Br 364.7; formed N-Br in NBr 217.8, C-H in C=C(c1ccco1)C1CC1 473.5; ΔH 805.2 - 691.3 = 113.9 kJ/mol

CCCNC(=O)C(N)C(=O)O + [H][H] -> NC(=O)C(N)C(=O)O + CCC; broken N-C in CCCNC(=O)C(N)C(=O)O 419.5, H-H in [H][H] 435.4; formed N-H in NC(=O)C(N)C(=O)O 482.1, C-H in CCC 424.1; ΔH 854.9 - 906.2 = -51.3 kJ/mol